**Bonds broken and formed, calculated (gas phase, 298.15 K, bond dissociation enthalpies in kcal/mol, ±0.5 kcal/mol)**

OCC(Br)c1cccs1 + N -> NC(Br)CO + c1ccsc1
Broken: C-C in OCC(Br)c1cccs1 108.2, N-H in N 107.2
Formed: C-N in NC(Br)CO 92.3, C-H in c1ccsc1 117.9
ΔH = 215.4 - 210.2 = 5.2 kcal/mol

CC(CC(F)(F)F)P(=O)(O)O + OO -> OC(F)(F)F + CC(CO)P(=O)(O)O
Broken: C-C in CC(CC(F)(F)F)P(=O)(O)O 99.4, O-O in OO 50.1
Formed: C-O in OC(F)(F)F 114.6, C-O in CC(CO)P(=O)(O)O 96.1
ΔH = 149.5 - 210.7 = -61.2 kcal/mol

NC(CO)C(=O)NCC=O + O -> OCO + NCC(=O)NCC=O
Broken: C-C in NC(CO)C(=O)NCC=O 77.3, O-H in O 118.6
Formed: C-O in OCO 98.7, C-H in NCC(=O)NCC=O 86.5
ΔH = 195.9 - 185.2 = 10.7 kcal/mol

C=CCOC(=O)NCCN + O -> C=C(O)COC(=O)NCCN + [H][H]
Broken: C-H in C=CCOC(=O)NCCN 109.6, O-H in O 118.6
Formed: C-O in C=C(O)COC(=O)NCCN 111.6, H-H in [H][H] 104.1
ΔH = 228.2 - 215.7 = 12.5 kcal/mol